Conformers of CP(C)c1nnnc(F)c1Nc1cncnc1NO (computed, isolated molecules, atoms numbered as in the SMILES, hydrogens last, ±0.4 kJ/mol):

conformer,shape,energy above the lowest (kJ/mol)
1,C1-P2-C4-N5 -54°; C8-C10-N11-C12 44°; C10-N11-C12-C13 21°; N16-C17-N18-O19 -13°; C17-N18-O19-H30 6°; hydrogen bond O19-H···N16 1.94 Å,0.00
2,C1-P2-C4-N5 -104°; C8-C10-N11-C12 42°; C10-N11-C12-C13 18°; N16-C17-N18-O19 134°; C17-N18-O19-H30 138°; hydrogen bond N11-H···O19 2.06 Å,0.82
3,C1-P2-C4-N5 44°; C8-C10-N11-C12 35°; C10-N11-C12-C13 24°; N16-C17-N18-O19 134°; C17-N18-O19-H30 135°; hydrogen bond N11-H···O19 2.13 Å,2.10